Conformers, calculated (isolated molecules, atoms numbered as in the SMILES, hydrogens last, from a machine-learned potential, ±0.4 kJ/mol)

C#C[C@@H]1SCNc2nnnc([C@@](Cl)(COCO)OCC)c21:

| conformer | shape | ΔE (kJ/mol) |
| --- | --- | --- |
| 1 | N10-C11-C12-Cl13 -22°; C11-C12-C14-O15 60°; C12-C14-O15-C16 -161°; C14-O15-C16-O17 -66°; O15-C16-O17-H31 -67° | 0.00 |
| 2 | N10-C11-C12-Cl13 138°; C11-C12-C14-O15 -63°; C12-C14-O15-C16 153°; C14-O15-C16-O17 -70°; O15-C16-O17-H31 -65° | 0.60 |
| 3 | N10-C11-C12-Cl13 -17°; C11-C12-C14-O15 -69°; C12-C14-O15-C16 113°; C14-O15-C16-O17 -73°; O15-C16-O17-H31 -62° | 9.67 |
| 4 | N10-C11-C12-Cl13 -117°; C11-C12-C14-O15 180°; C12-C14-O15-C16 170°; C14-O15-C16-O17 68°; O15-C16-O17-H31 -89° | 19.54 |
| 5 | N10-C11-C12-Cl13 -12°; C11-C12-C14-O15 -37°; C12-C14-O15-C16 157°; C14-O15-C16-O17 -63°; O15-C16-O17-H31 -65° | 20.51 |

C#C[C@@H]1SCc2ncnnc2[C@@H]1S(=O)(=O)N[C@@]12CCC[C@@H]1NCC2:

| conformer | shape | ΔE (kJ/mol) |
| --- | --- | --- |
| 1 | C11-C12-S13-O14 -174°; C12-S13-N16-C17 64°; S13-N16-C17-C18 46° | 0.00 |
| 2 | C11-C12-S13-O14 -173°; C12-S13-N16-C17 65°; S13-N16-C17-C18 168° | 0.52 |
| 3 | C11-C12-S13-O14 62°; C12-S13-N16-C17 -143°; S13-N16-C17-C18 69°; hydrogen bond N16-H···N10 2.26 Å | 10.01 |
| 4 | C11-C12-S13-O14 -45°; C12-S13-N16-C17 64°; S13-N16-C17-C18 46° | 11.02 |
| 5 | C11-C12-S13-O14 67°; C12-S13-N16-C17 -142°; S13-N16-C17-C18 -49°; hydrogen bond N16-H···N10 2.22 Å | 11.61 |

C#C[C@@H]1SCc2ncnnc2[C@@H]1S(=O)(=O)N[C@@]12CCC[C@H]1NCC2:

| conformer | shape | ΔE (kJ/mol) |
| --- | --- | --- |
| 1 | C11-C12-S13-O14 -173°; C12-S13-N16-C17 61°; S13-N16-C17-C18 56° | 0.00 |
| 2 | C11-C12-S13-O14 84°; C12-S13-N16-C17 -151°; S13-N16-C17-C18 92° | 4.63 |
| 3 | C11-C12-S13-O14 -41°; C12-S13-N16-C17 60°; S13-N16-C17-C18 51° | 5.38 |
| 4 | C11-C12-S13-O14 -46°; C12-S13-N16-C17 -118°; S13-N16-C17-C18 75° | 11.49 |
| 5 | C11-C12-S13-O14 -38°; C12-S13-N16-C17 70°; S13-N16-C17-C18 47° | 13.92 |